Bond dissociation enthalpies (calculated, gas phase, 298.15 K, ±0.5 kcal/mol):

Oc1nccc(C(F)(F)F)n1

{"bond": "C-O", "radicals_formed": "[OH] + FC(F)(F)c1ccn[c]n1", "bond_dissociation_enthalpy_kcal_per_mol": 118.9}
{"bond": "C-F", "radicals_formed": "Oc1nccc([C](F)F)n1 + [F]", "bond_dissociation_enthalpy_kcal_per_mol": 117.8}
{"bond": "C-H", "radicals_formed": "Oc1nc[c]c(C(F)(F)F)n1 + [H]", "bond_dissociation_enthalpy_kcal_per_mol": 117.5}
{"bond": "C-H", "radicals_formed": "Oc1n[c]cc(C(F)(F)F)n1 + [H]", "bond_dissociation_enthalpy_kcal_per_mol": 107.7}
{"bond": "O-H", "radicals_formed": "[O]c1nccc(C(F)(F)F)n1 + [H]", "bond_dissociation_enthalpy_kcal_per_mol": 105.9}
{"bond": "C-C", "radicals_formed": "Oc1n[c]ccn1 + F[C](F)F", "bond_dissociation_enthalpy_kcal_per_mol": 102.4}

Oc1nccc(Cl)n1

{"bond": "C-O", "radicals_formed": "[OH] + Clc1ccn[c]n1", "bond_dissociation_enthalpy_kcal_per_mol": 118.6}
{"bond": "C-H", "radicals_formed": "Oc1nc[c]c(Cl)n1 + [H]", "bond_dissociation_enthalpy_kcal_per_mol": 117.4}
{"bond": "C-H", "radicals_formed": "Oc1n[c]cc(Cl)n1 + [H]", "bond_dissociation_enthalpy_kcal_per_mol": 107.9}
{"bond": "O-H", "radicals_formed": "[O]c1nccc(Cl)n1 + [H]", "bond_dissociation_enthalpy_kcal_per_mol": 104.1}
{"bond": "C-Cl", "radicals_formed": "Oc1n[c]ccn1 + [Cl]", "bond_dissociation_enthalpy_kcal_per_mol": 92.3}

Oc1nccc(F)n1

{"bond": "C-F", "radicals_formed": "Oc1n[c]ccn1 + [F]", "bond_dissociation_enthalpy_kcal_per_mol": 126.6}
{"bond": "C-O", "radicals_formed": "[OH] + Fc1ccn[c]n1", "bond_dissociation_enthalpy_kcal_per_mol": 119.0}
{"bond": "C-H", "radicals_formed": "Oc1nc[c]c(F)n1 + [H]", "bond_dissociation_enthalpy_kcal_per_mol": 118.0}
{"bond": "C-H", "radicals_formed": "Oc1n[c]cc(F)n1 + [H]", "bond_dissociation_enthalpy_kcal_per_mol": 108.8}
{"bond": "O-H", "radicals_formed": "[O]c1nccc(F)n1 + [H]", "bond_dissociation_enthalpy_kcal_per_mol": 104.2}

Oc1nccc(S)n1

{"bond": "C-O", "radicals_formed": "[OH] + Sc1ccn[c]n1", "bond_dissociation_enthalpy_kcal_per_mol": 118.3}
{"bond": "C-H", "radicals_formed": "Oc1nc[c]c(S)n1 + [H]", "bond_dissociation_enthalpy_kcal_per_mol": 116.5}
{"bond": "C-H", "radicals_formed": "Oc1n[c]cc(S)n1 + [H]", "bond_dissociation_enthalpy_kcal_per_mol": 108.1}
{"bond": "O-H", "radicals_formed": "[O]c1nccc(S)n1 + [H]", "bond_dissociation_enthalpy_kcal_per_mol": 103.6}
{"bond": "S-H", "radicals_formed": "Oc1nccc([S])n1 + [H]", "bond_dissociation_enthalpy_kcal_per_mol": 89.4}
{"bond": "C-S", "radicals_formed": "Oc1n[c]ccn1 + [SH]", "bond_dissociation_enthalpy_kcal_per_mol": 85.8}

Sc1ccnc(Br)n1

{"bond": "C-H", "radicals_formed": "Sc1[c]cnc(Br)n1 + [H]", "bond_dissociation_enthalpy_kcal_per_mol": 115.6}
{"bond": "C-H", "radicals_formed": "Sc1c[c]nc(Br)n1 + [H]", "bond_dissociation_enthalpy_kcal_per_mol": 108.1}
{"bond": "S-H", "radicals_formed": "[S]c1ccnc(Br)n1 + [H]", "bond_dissociation_enthalpy_kcal_per_mol": 90.0}
{"bond": "C-S", "radicals_formed": "[SH] + Brc1n[c]ccn1", "bond_dissociation_enthalpy_kcal_per_mol": 86.1}
{"bond": "C-Br", "radicals_formed": "Sc1ccn[c]n1 + [Br]", "bond_dissociation_enthalpy_kcal_per_mol": 77.7}

Sc1nccc(-c2ccccc2)n1

{"bond": "C-C", "radicals_formed": "Sc1n[c]ccn1 + [c]1ccccc1", "bond_dissociation_enthalpy_kcal_per_mol": 114.7}
{"bond": "C-H", "radicals_formed": "Sc1nc[c]c(-c2ccccc2)n1 + [H]", "bond_dissociation_enthalpy_kcal_per_mol": 113.7}
{"bond": "C-H", "radicals_formed": "Sc1nccc(-c2cc[c]cc2)n1 + [H]", "bond_dissociation_enthalpy_kcal_per_mol": 113.0}
{"bond": "C-H", "radicals_formed": "Sc1nccc(-c2c[c]ccc2)n1 + [H]", "bond_dissociation_enthalpy_kcal_per_mol": 112.8}
{"bond": "C-H", "radicals_formed": "Sc1nccc(-c2[c]cccc2)n1 + [H]", "bond_dissociation_enthalpy_kcal_per_mol": 111.6}
{"bond": "C-H", "radicals_formed": "Sc1n[c]cc(-c2ccccc2)n1 + [H]", "bond_dissociation_enthalpy_kcal_per_mol": 107.2}
{"bond": "S-H", "radicals_formed": "[S]c1nccc(-c2ccccc2)n1 + [H]", "bond_dissociation_enthalpy_kcal_per_mol": 89.5}
{"bond": "C-S", "radicals_formed": "[SH] + [c]1nccc(-c2ccccc2)n1", "bond_dissociation_enthalpy_kcal_per_mol": 87.1}

c1ccc(-c2nccc(C3CC3)n2)cc1

{"bond": "C-C", "radicals_formed": "[c]1ccccc1 + [c]1nccc(C2CC2)n1", "bond_dissociation_enthalpy_kcal_per_mol": 117.2}
{"bond": "C-H", "radicals_formed": "[c]1cnc(-c2ccccc2)nc1C1CC1 + [H]", "bond_dissociation_enthalpy_kcal_per_mol": 114.6}
{"bond": "C-H", "radicals_formed": "[c]1ccccc1-c1nccc(C2CC2)n1 + [H]", "bond_dissociation_enthalpy_kcal_per_mol": 113.9}
{"bond": "C-H", "radicals_formed": "[c]1ccc(-c2nccc(C3CC3)n2)cc1 + [H]", "bond_dissociation_enthalpy_kcal_per_mol": 112.7}
{"bond": "C-H", "radicals_formed": "[c]1cccc(-c2nccc(C3CC3)n2)c1 + [H]", "bond_dissociation_enthalpy_kcal_per_mol": 112.6}
{"bond": "C-C", "radicals_formed": "[c]1ccnc(-c2ccccc2)n1 + [CH]1CC1", "bond_dissociation_enthalpy_kcal_per_mol": 111.0}
{"bond": "C-H", "radicals_formed": "[CH]1CC1c1ccnc(-c2ccccc2)n1 + [H]", "bond_dissociation_enthalpy_kcal_per_mol": 110.8}
{"bond": "C-H", "radicals_formed": "[c]1cc(C2CC2)nc(-c2ccccc2)n1 + [H]", "bond_dissociation_enthalpy_kcal_per_mol": 106.2}
{"bond": "C-H", "radicals_formed": "c1ccc(-c2nccc([C]3CC3)n2)cc1 + [H]", "bond_dissociation_enthalpy_kcal_per_mol": 102.5}

c1ccc(Cc2ccnc(C3CC3)n2)cc1

{"bond": "C-H", "radicals_formed": "[c]1cnc(C2CC2)nc1Cc1ccccc1 + [H]", "bond_dissociation_enthalpy_kcal_per_mol": 114.6}
{"bond": "C-C", "radicals_formed": "[c]1nccc(Cc2ccccc2)n1 + [CH]1CC1", "bond_dissociation_enthalpy_kcal_per_mol": 113.5}
{"bond": "C-H", "radicals_formed": "[c]1ccc(Cc2ccnc(C3CC3)n2)cc1 + [H]", "bond_dissociation_enthalpy_kcal_per_mol": 113.0}
{"bond": "C-H", "radicals_formed": "[c]1ccccc1Cc1ccnc(C2CC2)n1 + [H]", "bond_dissociation_enthalpy_kcal_per_mol": 112.7}
{"bond": "C-H", "radicals_formed": "[c]1cccc(Cc2ccnc(C3CC3)n2)c1 + [H]", "bond_dissociation_enthalpy_kcal_per_mol": 112.6}
{"bond": "C-H", "radicals_formed": "[CH]1CC1c1nccc(Cc2ccccc2)n1 + [H]", "bond_dissociation_enthalpy_kcal_per_mol": 109.2}
{"bond": "C-H", "radicals_formed": "[c]1cc(Cc2ccccc2)nc(C2CC2)n1 + [H]", "bond_dissociation_enthalpy_kcal_per_mol": 106.2}
{"bond": "C-H", "radicals_formed": "c1ccc(Cc2ccnc([C]3CC3)n2)cc1 + [H]", "bond_dissociation_enthalpy_kcal_per_mol": 103.5}
{"bond": "C-C", "radicals_formed": "[c]1ccccc1 + [CH2]c1ccnc(C2CC2)n1", "bond_dissociation_enthalpy_kcal_per_mol": 93.2}
{"bond": "C-C", "radicals_formed": "[CH2]c1ccccc1 + [c]1ccnc(C2CC2)n1", "bond_dissociation_enthalpy_kcal_per_mol": 87.1}
{"bond": "C-H", "radicals_formed": "[CH](c1ccccc1)c1ccnc(C2CC2)n1 + [H]", "bond_dissociation_enthalpy_kcal_per_mol": 82.1}